## Reaction enthalpies from bond strengths (calculated, isolated molecules, 298.15 K, bond dissociation enthalpies in kcal/mol, from a machine-learned potential, ±0.5 kcal/mol)

CC(=O)c1cscc1C#N + ClCl (chlorine) → N#Cc1cscc1C(=O)CCl + Cl (hydrogen chloride): ΔH -23.7 kcal/mol
  broken: C-H in CC(=O)c1cscc1C#N 96.1, Cl-Cl in ClCl (chlorine) 57.8
  formed: C-Cl in N#Cc1cscc1C(=O)CCl 74.6, H-Cl in Cl (hydrogen chloride) 103.0

C#CCCOS(=O)(=O)OC + C (methane) → C#CCCC + COS(=O)(=O)O: ΔH -4.4 kcal/mol
  broken: C-O in C#CCCOS(=O)(=O)OC 90.4, C-H in C (methane) 104.7
  formed: C-C in C#CCCC 90.6, O-H in COS(=O)(=O)O 108.9

CC(=O)OCC=Cc1cccc(OC(C)=O)c1 + Br (hydrogen bromide) → CC(=O)OBr + CC(=O)OCC=Cc1ccccc1: ΔH 32.1 kcal/mol
  broken: O-C in CC(=O)OCC=Cc1cccc(OC(C)=O)c1 100.0, Br-H in Br (hydrogen bromide) 87.2
  formed: O-Br in CC(=O)OBr 42.5, C-H in CC(=O)OCC=Cc1ccccc1 112.6

C=C(COC=CC)Cc1ccccc1 + OO (hydrogen peroxide) → O (water) + C=C(COC=CCO)Cc1ccccc1: ΔH -62.4 kcal/mol
  broken: H-C in C=C(COC=CC)Cc1ccccc1 85.5, O-O in OO (hydrogen peroxide) 50.1
  formed: H-O in O (water) 118.6, C-O in C=C(COC=CCO)Cc1ccccc1 79.4

O=Cc1cccc(C(=O)CO)c1 + [H][H] (hydrogen) → CO (methanol) + O=Cc1cccc(C=O)c1: ΔH 0.1 kcal/mol
  broken: C-C in O=Cc1cccc(C(=O)CO)c1 83.2, H-H in [H][H] (hydrogen) 104.1
  formed: C-H in CO (methanol) 96.0, C-H in O=Cc1cccc(C=O)c1 91.2

CCC(C)CCCO + BrBr (bromine) → CCC(C)C(Br)CCO + Br (hydrogen bromide): ΔH -14.8 kcal/mol
  broken: C-H in CCC(C)CCCO 98.1, Br-Br in BrBr (bromine) 46.0
  formed: C-Br in CCC(C)C(Br)CCO 71.7, H-Br in Br (hydrogen bromide) 87.2